Deprotonation enthalpies, calculated (gas phase, 298.15 K, ±2 kJ/mol):

CC(=O)OCOC(=O)CN(C)C:

| ion formed | atom | deprotonation enthalpy (kJ/mol) |
| --- | --- | --- |
| [CH2-]C(=O)OCOC(=O)CN(C)C | C | 1507.9 |
| CC(=O)OCOC(=O)[CH-]N(C)C | C | 1509.3 |

CC(=O)CCC(C)C(C)(C)C:

| ion formed | atom | deprotonation enthalpy (kJ/mol) |
| --- | --- | --- |
| CC(=O)[CH-]CC(C)C(C)(C)C | C | 1522.2 |
| [CH2-]C(=O)CCC(C)C(C)(C)C | C | 1525.7 |

CSCC(=O)C(=O)CN:

| ion formed | atom | deprotonation enthalpy (kJ/mol) |
| --- | --- | --- |
| CS[CH-]C(=O)C(=O)CN | C | 1433.1 |
| CSCC(=O)C(=O)[CH-]N | C | 1451.4 |
| CSCC(=O)C(=O)C[NH-] | N | 1593.5 |

CCNC(=O)C(N)Cc1ccccc1:

| ion formed | atom | deprotonation enthalpy (kJ/mol) |
| --- | --- | --- |
| CC[N-]C(=O)C(N)Cc1ccccc1 | N | 1485.5 |
| CCNC(=O)[C-](N)Cc1ccccc1 | C | 1560.9 |
| CCNC(=O)C([NH-])Cc1ccccc1 | N | 1571.4 |

CCc1nc(C)c[nH]1:

| ion formed | atom | deprotonation enthalpy (kJ/mol) |
| --- | --- | --- |
| CCc1nc(C)c[n-]1 | N | 1469.0 |

CC#C[SiH2]CCO:

| ion formed | atom | deprotonation enthalpy (kJ/mol) |
| --- | --- | --- |
| CC#C[SiH2]CC[O-] | O | 1564.9 |

CSCC(O)CCc1ccccc1:

| ion formed | atom | deprotonation enthalpy (kJ/mol) |
| --- | --- | --- |
| CSCC([O-])CCc1ccccc1 | O | 1521.4 |